## Bond dissociation enthalpies (computed, gas phase, 298.15 K, from a machine-learned potential, ±0.02 eV)

### CC(C)(C)CC(F)[SiH3]

bond	radicals formed	bond dissociation enthalpy (eV)
C-F	CC(C)(C)C[CH][SiH3] + [F] (fluorine atom)	4.535
C-H	[CH2]C(C)(C)CC(F)[SiH3] + [H] (hydrogen atom)	4.413
C-H	CC(C)(C)[CH]C(F)[SiH3] + [H] (hydrogen atom)	4.235
Si-H	CC(C)(C)CC(F)[SiH2] + [H] (hydrogen atom)	4.011
C-H	CC(C)(C)C[C](F)[SiH3] + [H] (hydrogen atom)	3.941
C-C	[CH3] (methyl radical) + C[C](C)CC(F)[SiH3]	3.730
C-C	[CH2]C(C)(C)C + F[CH][SiH3]	3.676
C-C	C[C](C)C (tert-butyl radical) + [CH2]C(F)[SiH3]	3.650
C-Si	CC(C)(C)C[CH]F + [SiH3]	3.435

### FC(F)(F)c1cnc(C2CC2)cn1

bond	radicals formed	bond dissociation enthalpy (eV)
C-F	[F] (fluorine atom) + F[C](F)c1cnc(C2CC2)cn1	5.137
C-C	FC(F)(F)c1cn[c]cn1 + [CH]1CC1	4.888
C-H	FC(F)(F)c1cnc(C2[CH]C2)cn1 + [H] (hydrogen atom)	4.738
C-H	FC(F)(F)c1[c]nc(C2CC2)cn1 + [H] (hydrogen atom)	4.695
C-H	FC(F)(F)c1cnc(C2CC2)[c]n1 + [H] (hydrogen atom)	4.676
C-C	F[C](F)F + [c]1cnc(C2CC2)cn1	4.524
C-H	FC(F)(F)c1cnc([C]2CC2)cn1 + [H] (hydrogen atom)	4.375